Computed geometry (isolated molecules, Å, at the energy minimum):

CO[C@@H](N)N1C[C@H](N)CC[C@@H](C(C)(C)C)C1, C12H27N3O

Rotational constants (GHz): 0.634, 0.397, 0.307

43
C12H27N3O
H 1.445 0.765 -2.720
C -1.859 -1.047 1.152
H -0.793 -1.771 -4.068
H -0.944 1.654 -2.582
H -1.220 1.822 1.105
O 2.832 0.480 1.394
H 1.093 -0.366 -4.019
C 1.071 -0.235 -2.936
H 1.760 -0.959 -2.496
C -1.242 0.677 -2.965
N 1.852 2.586 1.360
N 0.491 0.601 1.216
H -1.165 0.711 -4.053
H 1.503 0.498 -0.573
C -0.732 1.134 1.805
H -2.392 -1.222 -0.909
H 2.674 2.969 1.809
H -2.274 0.432 -0.377
C -0.355 -0.442 -2.418
C -0.373 -0.495 -0.864
H 2.063 -1.452 1.390
H 1.581 1.190 2.852
H 0.114 -1.438 -0.586
C -1.797 -0.549 -0.293
H -0.379 -1.044 3.338
H 0.115 1.596 -0.610
H -2.290 0.519 -2.712
C 2.824 -0.847 1.884
H -1.245 0.009 4.227
H -2.803 -1.561 1.336
H -2.666 0.496 2.412
C -0.847 -1.780 -2.978
H 2.637 -0.862 2.963
C 0.472 0.620 -0.246
H 3.810 -1.259 1.688
N -1.306 -0.652 3.463
H -0.226 -2.601 -2.618
H -1.073 -1.792 1.298
C 1.683 1.215 1.761
H -0.481 1.730 2.685
H -1.880 -1.990 -2.705
C -1.695 0.026 2.227
H 2.017 2.630 0.362

CO[C@@H](N)N1C[C@H](N)CC[C@H](C(C)(C)C)C1, C12H27N3O

Rotational constants (GHz): 0.706, 0.365, 0.275

43
C12H27N3O
C 2.506 0.947 0.112
H 2.871 -1.503 -1.700
H 1.397 2.423 1.212
C -0.659 0.719 0.793
C 0.835 -1.512 -1.853
H 2.737 -1.029 0.509
H -3.152 -0.686 2.798
H -1.424 -0.674 3.137
C 1.590 0.660 -1.072
H -1.038 -1.197 -0.127
H 0.233 0.841 2.755
H -3.074 1.536 -0.181
H -2.172 2.771 1.838
H -3.185 -0.227 -0.149
H 2.448 1.423 2.193
H -2.044 -1.540 1.730
H -0.603 1.740 0.397
H -0.225 -1.235 -4.952
H -3.186 1.805 2.910
H 1.044 -2.360 -4.453
O 0.479 -0.884 -3.094
H -4.131 0.734 0.983
N 2.118 -2.161 -1.864
C 1.740 1.394 1.360
C -2.164 -0.643 2.338
H 0.068 -2.268 -1.651
C -0.584 -0.242 -0.401
C -2.215 1.846 2.416
H 0.808 -0.512 1.811
N 3.338 -0.239 0.301
H 3.960 -0.113 1.089
H 3.173 1.764 -0.178
C 0.166 -1.803 -4.112
C 0.530 0.543 1.750
C -3.168 0.667 0.473
H -1.163 0.170 -1.237
C -2.036 0.632 1.503
H -0.594 -2.519 -3.780
H -1.452 1.897 3.193
H 0.952 1.521 -1.292
N 0.783 -0.534 -0.812
H 2.284 -2.645 -2.734
H 2.204 0.494 -1.956

C=C(C)/C=C/C(=O)OCC, C8H12O2

Rotational constants (GHz): 3.826, 0.500, 0.446

22
C8H12O2
H -3.846 2.073 0.268
O 1.629 -0.709 0.749
H -2.961 0.746 1.028
H 4.467 -1.980 1.916
C -2.455 1.088 -1.028
C 3.510 -1.466 1.978
O 1.317 -0.970 -1.463
C -0.336 0.148 -0.144
C 0.933 -0.564 -0.393
H -4.160 1.785 -2.069
C 2.886 -1.392 0.608
H 3.678 -0.469 2.379
C -3.210 1.273 -2.122
H 2.703 -2.378 0.186
C -1.180 0.394 -1.156
H 2.868 -2.012 2.665
H -2.885 0.915 -3.089
H -2.152 2.277 0.731
H -0.894 0.053 -2.145
H 3.507 -0.839 -0.096
C -2.881 1.575 0.324
H -0.538 0.451 0.873

C=C(C)/C=C\C(=O)OCC, C8H12O2

Rotational constants (GHz): 3.804, 0.577, 0.534

22
C8H12O2
H -1.944 2.078 -0.376
C -1.643 2.892 -2.361
H 2.237 -2.124 -0.398
H -0.167 -0.626 2.409
C 0.939 -2.098 1.300
O -0.274 1.281 -1.290
O 0.056 1.114 0.925
H -0.654 -2.309 2.698
H 2.484 -3.545 1.325
H -0.817 3.209 -2.995
C 1.480 -1.507 0.073
H -0.565 3.164 -0.500
C -0.318 -1.597 1.946
C 0.267 0.715 -0.194
C 1.177 -0.380 -0.594
C 1.589 -3.163 1.797
C -1.136 2.402 -1.029
H -1.110 -1.475 1.207
H -2.193 2.108 -2.875
H 1.243 -3.664 2.690
H -2.308 3.740 -2.210
H 1.658 -0.215 -1.548

CO[C@@H]1CSCc2n[nH]nc21, C6H9N3OS

Rotational constants (GHz): 1.202, 1.044, 0.586

20
C6H9N3OS
C -0.627 -0.431 -1.719
C 1.701 0.162 -0.128
O -1.805 -0.760 0.282
H 2.325 -1.059 -1.770
C 0.411 0.232 0.422
H -1.862 0.087 2.181
H -1.532 -0.352 -2.317
H 2.899 0.609 -1.834
H -3.237 -0.930 1.692
H 2.231 0.566 2.838
H -1.338 1.121 -0.413
N 2.593 0.293 0.853
C -0.888 0.125 -0.324
N 1.834 0.438 1.926
N 0.525 0.420 1.738
H -3.065 0.708 1.024
H -0.361 -1.485 -1.640
C -2.524 -0.182 1.359
S 0.663 0.465 -2.608
C 2.057 -0.023 -1.561

CC(=O)O[C@@H]1C=CCC[C@H]1C(N)=O, C9H13NO3

Rotational constants (GHz): 1.177, 0.645, 0.484

26
C9H13NO3
C -0.235 -0.765 -0.387
O 1.024 0.830 0.991
O -1.510 -1.441 -2.328
H -0.959 -1.445 1.495
H 1.365 -0.135 -2.269
H 0.346 1.256 -0.893
C -1.318 -1.415 0.464
C -2.631 -0.648 0.420
H -3.252 1.407 0.990
H -3.110 -0.791 -0.550
H 0.714 -1.273 -0.205
H 0.424 -0.603 -3.663
C 3.279 0.818 1.643
O 2.555 0.518 -0.627
C -0.015 0.712 -0.021
H -3.316 -1.041 1.173
H 4.257 1.033 1.226
H -1.107 2.461 0.725
H 2.983 1.581 2.356
C -2.407 0.810 0.668
C -0.498 -0.931 -1.884
C 2.277 0.711 0.535
N 0.509 -0.480 -2.672
C -1.224 1.406 0.514
H -1.468 -2.440 0.130
H 3.318 -0.136 2.168